Enthalpies of isomers (computed, gas phase, 298.15 K)

C8H11ClN4OS2 (±3 kJ/mol):

isomer	relative enthalpy (kJ/mol)
OC[C@]1(/N=C/c2nnc(Cl)s2)CCNCS1	157
CC(=O)N[C@H](c1nsc(Cl)n1)[C@@H]1CNSC1	0

C7H9ClO2 (±0.8 kJ/mol):

isomer	relative enthalpy (kJ/mol)
C=C[C@H]1COC(=O)[C@@H]1CCl	0
C=C[C@H]1COC(=O)[C@H]1CCl	3

C7H11F2NO2 (±0.9 kJ/mol):

isomer	relative enthalpy (kJ/mol)
O/N=C/[C@]1(C(F)F)CCCOC1	0
O/N=C\[C@]1(C(F)F)CCCOC1	4

C10H18O (±2 kJ/mol):

isomer	relative enthalpy (kJ/mol)
CC(C)(C)[C@H]1O[C@@H]1C1CCC1	139
C=C[C@H](CCO)C[C@@H](C)C=C	114
C=C[C@H]1CCC[C@@H](C(C)C)O1	39
C[C@]12CCC[C@H]1CCCCO2	0